Computed vibrations (gas phase, harmonic)

C=Cc1nc(Nc2cnns2)c(C#N)s1, C8H5N5S2

Harmonic vibrations (cm^-1): 39, 48, 68, 68, 103, 134, 178, 209, 256, 292, 297, 323, 390, 438, 482, 486, 508, 526, 536, 574, 642, 644, 691, 699, 722, 730, 749, 818, 830, 890, 967, 998, 1038, 1102, 1138, 1152, 1212, 1264, 1305, 1328, 1347, 1426, 1451, 1459, 1503, 1537, 1638, 1664, 2257, 3162, 3187, 3234, 3263, 3612
Zero-point energy: 3.448 eV
Entropy at 298.15 K (vibrations below 60 cm^-1 counted as 60): 493.6 J/(mol K)
Rotational constants (GHz): 0.715, 0.369, 0.243

CC(=O)N/C=C/C=C/C=C\Cl, C8H10ClNO

Harmonic vibrations (cm^-1): 19, 34, 50, 66, 114, 115, 174, 217, 233, 285, 352, 364, 481, 483, 519, 520, 618, 639, 656, 726, 780, 839, 883, 931, 962, 963, 1006, 1014, 1057, 1113, 1183, 1194, 1225, 1243, 1281, 1311, 1322, 1330, 1382, 1407, 1477, 1496, 1526, 1623, 1673, 1702, 1769, 3057, 3136, 3142, 3150, 3160, 3164, 3176, 3218, 3234, 3647
Zero-point energy: 4.490 eV
Entropy at 298.15 K (vibrations below 60 cm^-1 counted as 60): 472.3 J/(mol K)
Rotational constants (GHz): 4.232, 0.214, 0.204

CC(=O)N/C=C/C=C\C=C\Cl, C8H10ClNO

Harmonic vibrations (cm^-1): 34, 38, 48, 80, 115, 120, 173, 178, 228, 290, 301, 398, 405, 485, 509, 526, 603, 624, 681, 762, 827, 855, 866, 939, 954, 973, 1004, 1006, 1057, 1059, 1175, 1207, 1239, 1248, 1269, 1304, 1312, 1339, 1406, 1438, 1478, 1496, 1528, 1616, 1666, 1700, 1769, 3057, 3135, 3155, 3160, 3163, 3176, 3191, 3212, 3217, 3644
Zero-point energy: 4.491 eV
Entropy at 298.15 K (vibrations below 60 cm^-1 counted as 60): 474.3 J/(mol K)
Rotational constants (GHz): 2.772, 0.228, 0.211

CC[C@@H]1C[C@@H](Oc2nnco2)CO[C@@H](C(=O)O)C1, C11H16N2O5

Harmonic vibrations (cm^-1): 29, 40, 50, 57, 82, 91, 128, 159, 164, 185, 225, 249, 276, 308, 319, 367, 398, 425, 443, 463, 501, 511, 541, 646, 651, 686, 714, 734, 743, 786, 801, 832, 840, 849, 897, 925, 930, 952, 960, 975, 999, 1005, 1037, 1055, 1066, 1090, 1112, 1127, 1135, 1157, 1172, 1190, 1230, 1238, 1258, 1263, 1287, 1291, 1326, 1331, 1362, 1371, 1376, 1386, 1393, 1407, 1411, 1415, 1422, 1427, 1438, 1488, 1490, 1494, 1502, 1510, 1518, 1568, 1653, 1846, 3017, 3020, 3030, 3037, 3038, 3044, 3047, 3064, 3066, 3096, 3099, 3111, 3121, 3122, 3303, 3682
Zero-point energy: 7.605 eV
Entropy at 298.15 K (vibrations below 60 cm^-1 counted as 60): 547.3 J/(mol K)
Rotational constants (GHz): 0.757, 0.233, 0.197

CC[C@@H]1C[C@H](Oc2nnco2)CO[C@H](C(=O)O)C1, C11H16N2O5

Harmonic vibrations (cm^-1): 29, 47, 53, 56, 66, 108, 111, 136, 191, 202, 228, 231, 247, 278, 305, 338, 372, 414, 449, 468, 478, 508, 520, 618, 646, 653, 717, 738, 743, 771, 780, 833, 848, 882, 891, 906, 952, 958, 972, 984, 1017, 1035, 1049, 1062, 1071, 1089, 1119, 1130, 1147, 1153, 1181, 1187, 1225, 1235, 1257, 1258, 1282, 1296, 1319, 1332, 1337, 1367, 1386, 1389, 1401, 1407, 1409, 1411, 1420, 1425, 1446, 1476, 1486, 1496, 1508, 1512, 1515, 1568, 1650, 1847, 2998, 3021, 3024, 3028, 3036, 3043, 3046, 3063, 3074, 3101, 3113, 3118, 3120, 3123, 3302, 3678
Zero-point energy: 7.595 eV
Entropy at 298.15 K (vibrations below 60 cm^-1 counted as 60): 552.8 J/(mol K)
Rotational constants (GHz): 0.708, 0.227, 0.186

C#CCC(=O)C(=O)CC(=C)C, C9H10O2

Harmonic vibrations (cm^-1): 31, 36, 58, 68, 113, 129, 189, 221, 300, 318, 341, 401, 418, 459, 516, 540, 554, 648, 664, 680, 738, 764, 851, 926, 931, 956, 972, 994, 1025, 1075, 1082, 1172, 1222, 1280, 1304, 1309, 1334, 1420, 1451, 1455, 1471, 1490, 1500, 1703, 1763, 1774, 2180, 3030, 3067, 3072, 3091, 3130, 3133, 3140, 3147, 3238, 3463
Zero-point energy: 4.485 eV
Entropy at 298.15 K (vibrations below 60 cm^-1 counted as 60): 460.8 J/(mol K)
Rotational constants (GHz): 1.339, 0.927, 0.808